**Computed bond dissociation enthalpies (gas phase, 298.15 K, some bonds left out, from a machine-learned potential, ±0.02 eV)**

CC(=O)OC1C=CC1:

| bond | radicals formed | bond dissociation enthalpy (eV) |
| --- | --- | --- |
| C-O | CC([O])=O + [CH]1C=CC1 | 3.518 |
| C-H | CC(=O)OC1[CH]C=C1 + [H] | 3.979 |
| C-H | CC(=O)O[C]1C=CC1 + [H] | 3.994 |
| C-C | [CH3] + O=[C]OC1C=CC1 | 4.079 |
| C-H | [CH2]C(=O)OC1C=CC1 + [H] | 4.269 |
| C-O | C[C]=O + [O]C1C=CC1 | 4.280 |
| C-H | CC(=O)OC1C=[C]C1 + [H] | 4.864 |
| C-H | CC(=O)OC1[C]=CC1 + [H] | 4.902 |

N#CC1CCC(=O)C(C2CC2)C1:

| bond | radicals formed | bond dissociation enthalpy (eV) |
| --- | --- | --- |
| C-H | N#CC1CCC(=O)[C](C2CC2)C1 + [H] | 3.744 |
| C-C | N#CC1C[CH]C(=O)CC1 + [CH]1CC1 | 3.952 |
| C-H | N#C[C]1CCC(=O)C(C2CC2)C1 + [H] | 3.962 |
| C-H | N#CC1C[CH]C(=O)C(C2CC2)C1 + [H] | 4.047 |
| C-H | N#CC1[CH]CC(=O)C(C2CC2)C1 + [H] | 4.341 |
| C-H | N#CC1[CH]C(C2CC2)C(=O)CC1 + [H] | 4.354 |
| C-H | N#CC1CCC(=O)C([C]2CC2)C1 + [H] | 4.623 |
| C-H | N#CC1CCC(=O)C(C2[CH]C2)C1 + [H] | 4.726 |
| C-C | [C]#N + O=C1CC[CH]CC1C1CC1 | 5.200 |

CC(C)(C)C1=CCCC1:

| bond | radicals formed | bond dissociation enthalpy (eV) |
| --- | --- | --- |
| C-C | [CH3] + C[C](C)C1=CCCC1 | 3.193 |
| C-H | CC(C)(C)C1=C[CH]CC1 + [H] | 3.671 |
| C-H | CC(C)(C)C1=CCC[CH]1 + [H] | 3.704 |
| C-H | CC(C)(C)C1=CC[CH]C1 + [H] | 4.200 |
| C-C | C[C](C)C + [C]1=CCCC1 | 4.411 |
| C-H | [CH2]C(C)(C)C1=CCCC1 + [H] | 4.448 |
| C-H | CC(C)(C)C1=[C]CCC1 + [H] | 4.918 |

C[Si](C)(C)CC(Cl)Oc1ccccc1:

| bond | radicals formed | bond dissociation enthalpy (eV) |
| --- | --- | --- |
| C-O | C[Si](C)(C)C[CH]Cl + [O]c1ccccc1 | 2.895 |
| C-Cl | C[Si](C)(C)C[CH]Oc1ccccc1 + [Cl] | 3.602 |
| C-C | [CH2][Si](C)(C)C + Cl[CH]Oc1ccccc1 | 3.846 |
| C-Si | C[Si](C)C + [CH2]C(Cl)Oc1ccccc1 | 4.022 |
| C-Si | [CH3] + C[Si](C)CC(Cl)Oc1ccccc1 | 4.034 |
| C-H | C[Si](C)(C)C[C](Cl)Oc1ccccc1 + [H] | 4.126 |
| C-H | C[Si](C)(C)[CH]C(Cl)Oc1ccccc1 + [H] | 4.278 |
| C-O | C[Si](C)(C)CC([O])Cl + [c]1ccccc1 | 4.379 |
| C-H | [CH2][Si](C)(C)CC(Cl)Oc1ccccc1 + [H] | 4.393 |
| C-H | C[Si](C)(C)CC(Cl)Oc1c[c]ccc1 + [H] | 4.885 |
| C-H | C[Si](C)(C)CC(Cl)Oc1[c]cccc1 + [H] | 4.893 |
| C-H | C[Si](C)(C)CC(Cl)Oc1cc[c]cc1 + [H] | 4.930 |

CC(=O)NC1CCC=C1CCl:

| bond | radicals formed | bond dissociation enthalpy (eV) |
| --- | --- | --- |
| C-Cl | [CH2]C1=CCCC1NC(C)=O + [Cl] | 3.071 |
| C-H | CC(=O)N[C]1CCC=C1CCl + [H] | 3.558 |
| C-N | CC([NH])=O + ClCC1=CCC[CH]1 | 3.635 |
| C-H | CC(=O)NC1C[CH]C=C1CCl + [H] | 3.660 |
| C-H | CC(=O)NC1CCC=C1[CH]Cl + [H] | 3.704 |
| C-C | [CH3] + O=[C]NC1CCC=C1CCl | 3.848 |
| C-N | C[C]=O + [NH]C1CCC=C1CCl | 4.204 |
| C-H | CC(=O)NC1[CH]CC=C1CCl + [H] | 4.242 |
| C-H | [CH2]C(=O)NC1CCC=C1CCl + [H] | 4.322 |
| C-C | CC(=O)NC1[C]=CCC1 + [CH2]Cl | 4.563 |
| N-H | CC(=O)[N]C1CCC=C1CCl + [H] | 4.693 |
| C-H | CC(=O)NC1CC[C]=C1CCl + [H] | 4.930 |

CCOC(=O)C(N)CN:

| bond | radicals formed | bond dissociation enthalpy (eV) |
| --- | --- | --- |
| C-C | CCOC(=O)[CH]N + [CH2]N | 2.813 |
| C-H | CCOC(=O)[C](N)CN + [H] | 3.428 |
| C-N | CCOC(=O)[CH]CN + [NH2] | 3.588 |
| C-C | CCO[C]=O + N[CH]CN | 3.698 |
| C-N | [CH2]C(N)C(=O)OCC + [NH2] | 3.791 |
| C-C | [CH3] + [CH2]OC(=O)C(N)CN | 3.927 |
| C-H | CCOC(=O)C(N)[CH]N + [H] | 3.964 |
| C-H | C[CH]OC(=O)C(N)CN + [H] | 4.251 |
| C-O | CC[O] + NCC(N)[C]=O | 4.302 |
| N-H | CCOC(=O)C(N)C[NH] + [H] | 4.363 |
| N-H | CCOC(=O)C([NH])CN + [H] | 4.395 |
| C-H | [CH2]COC(=O)C(N)CN + [H] | 4.459 |